# Bonds broken and formed, computed (isolated molecules, 298.15 K, bond dissociation enthalpies in kJ/mol, from a machine-learned potential, ±1.8 kJ/mol)

BrCCC1CO1 + methane (C) -> bromoethane (CCBr) + methyloxirane (CC1CO1)
Broken: C-C in BrCCC1CO1 367.1, C-H in methane (C) 438.0
Formed: C-C in bromoethane (CCBr) 377.6, C-H in methyloxirane (CC1CO1) 417.1
ΔH = 805.1 - 794.7 = 10.4 kJ/mol

Clc1ccc(Br)s1 + hydrogen chloride (Cl) -> Clc1cc(Cl)c(Br)s1 + hydrogen ([H][H])
Broken: C-H in Clc1ccc(Br)s1 488.6, Cl-H in hydrogen chloride (Cl) 431.1
Formed: C-Cl in Clc1cc(Cl)c(Br)s1 410.8, H-H in hydrogen ([H][H]) 435.4
ΔH = 919.7 - 846.2 = 73.5 kJ/mol

CC(C)C=NN + hydrogen ([H][H]) -> C=NN + propane (CCC)
Broken: C-C in CC(C)C=NN 382.2, H-H in hydrogen ([H][H]) 435.4
Formed: C-H in C=NN 424.4, C-H in propane (CCC) 411.8
ΔH = 817.6 - 836.2 = -18.6 kJ/mol